# Geometry of CC(C)(C)[C@@H]1C[C@H]1/C=C/CCl, C10H17Cl, computed (gas phase, Å, at the energy minimum)

Rotational constants (GHz): 1.929, 0.335, 0.310

28
CC(C)(C)[C@@H]1C[C@H]1/C=C/CCl
H -1.4683 4.9653 0.6896
C 0.5385 -1.7041 -0.0272
H 1.3563 0.0959 -2.1255
C 0.0084 -1.8905 1.3940
C -1.8039 3.9464 0.8603
C 0.3509 0.2877 -1.7825
C 2.0514 -1.5101 0.0268
H -1.7720 1.7723 -0.7135
C -0.1914 -0.5263 -0.6515
H -1.0679 -2.0692 1.3860
H 2.5120 -2.3935 0.4698
H 0.1978 -1.0013 1.9962
H 1.1301 1.0717 0.1327
Cl -2.3887 3.9196 2.5645
H -0.8483 -3.1241 -0.9057
H 0.1949 3.1036 1.2154
H 0.6955 -3.8313 -0.4213
H -1.2658 -0.6780 -0.6828
H 2.3300 -0.6535 0.6406
H -2.6644 3.7362 0.2324
H 2.4801 -1.3799 -0.9668
C 0.2274 -2.9484 -0.8585
C -0.7208 2.9530 0.6552
H 0.5973 -2.8343 -1.8783
H 0.4895 -2.7418 1.8776
C 0.2074 0.9085 -0.4075
C -0.8401 1.9104 -0.1708
H -0.3360 0.6157 -2.5492